Deprotonation enthalpies (calculated, isolated molecules, 298.15 K, ±0.5 kcal/mol)

**COP(=O)(O)OC**

ion formed: atom, deprotonation enthalpy (kcal/mol)
COP(=O)([O-])OC: O, 330.0

**COP(=O)(O)OCB(O)O**

COP(=O)([O-])OCB(O)O: O, 326.7
COP(=O)(O)OCB([O-])O: O, 353.6

**COP(=O)(O)OCC(C)=O**

COP(=O)([O-])OCC(C)=O: O, 324.4